Molecules relaxed and distorted, calculated positions (Å). Atoms in the order of the SMILES, hydrogens last

## CO[C@@H]1C[C@H]1N

Relaxed:
atom x y z
C1 -1.130 1.446 -1.545
O2 -1.246 0.649 -0.384
C3 0.000 0.363 0.162
C4 0.807 -0.754 -0.441
C5 0.120 -0.925 0.891
N6 0.966 -0.936 2.053
H7 -2.135 1.604 -1.927
H8 -0.675 2.413 -1.314
H9 -0.524 0.945 -2.305
H10 0.540 1.213 0.565
H11 0.371 -1.267 -1.286
H12 1.883 -0.666 -0.431
H13 -0.777 -1.534 0.877
H14 1.358 -1.856 2.199
H15 0.440 -0.695 2.883

0.833 eV higher:
atom x y z
C1 -1.135 1.496 -1.546
O2 -1.234 0.657 -0.376
C3 0.037 0.333 0.117
C4 0.783 -0.716 -0.473
C5 0.131 -0.936 0.905
N6 0.936 -0.912 2.028
H7 -2.112 1.621 -1.940
H8 -0.710 2.416 -1.373
H9 -0.593 0.921 -2.258
H10 0.472 1.192 0.569
H11 0.307 -1.229 -1.244
H12 1.952 -0.682 -0.365
H13 -0.810 -1.549 0.863
H14 1.330 -1.915 2.254
H15 0.438 -0.686 2.941

## Nc1ccc(/C=C\[C@@H]2C[C@@H]2C(=O)O)cc1

1.537 eV higher:
atom x y z
N1 -4.549 1.379 0.339
C2 -3.442 0.666 0.249
C3 -2.104 1.244 0.376
C4 -1.014 0.491 0.400
C5 -1.066 -0.836 0.337
C6 0.216 -1.759 0.326
C7 1.419 -1.446 -0.179
C8 1.717 -0.272 -1.014
C9 3.040 -0.188 -1.718
C10 2.767 0.801 -0.530
C11 3.481 0.419 0.697
O12 4.024 -0.626 0.994
O13 3.494 1.521 1.549
C14 -2.350 -1.435 0.239
C15 -3.453 -0.687 0.130
H16 -4.492 2.410 0.041
H17 -5.364 0.932 -0.112
H18 -2.036 2.335 0.485
H19 -0.047 0.978 0.460
H20 0.096 -2.752 0.786
H21 2.225 -2.149 -0.071
H22 0.756 0.262 -1.456
H23 3.722 -0.868 -1.552
H24 2.987 0.273 -2.764
H25 2.564 1.844 -0.658
H26 3.905 1.196 2.370
H27 -2.360 -2.519 0.172
H28 -4.400 -1.233 0.163

Relaxed:
atom x y z
N1 -4.552 1.420 0.339
C2 -3.383 0.658 0.285
C3 -2.131 1.266 0.387
C4 -0.973 0.505 0.389
C5 -1.018 -0.889 0.288
C6 0.185 -1.733 0.294
C7 1.386 -1.448 -0.230
C8 1.712 -0.241 -1.016
C9 3.019 -0.132 -1.725
C10 2.776 0.760 -0.541
C11 3.485 0.453 0.715
O12 4.021 -0.590 0.991
O13 3.455 1.500 1.568
C14 -2.280 -1.489 0.221
C15 -3.442 -0.735 0.211
H16 -4.444 2.368 0.021
H17 -5.352 0.981 -0.085
H18 -2.069 2.343 0.485
H19 -0.019 1.002 0.505
H20 0.070 -2.702 0.767
H21 2.185 -2.167 -0.102
H22 0.868 0.244 -1.486
H23 3.726 -0.933 -1.564
H24 3.043 0.338 -2.696
H25 2.559 1.803 -0.705
H26 3.922 1.211 2.362
H27 -2.348 -2.568 0.169
H28 -4.406 -1.227 0.155

## C[S@@](=O)c1ccc([N+](=O)[O-])cc1

0.283 eV higher:
atom x y z
C1 -0.520 0.435 -3.059
S2 -1.370 -0.858 -2.118
O3 -0.748 -2.133 -2.536
C4 -0.610 -0.433 -0.536
C5 -1.053 0.698 0.244
C6 -0.471 1.005 1.432
C7 0.564 0.164 1.834
N8 1.174 0.516 3.167
O9 2.028 -0.211 3.574
O10 0.755 1.448 3.791
C11 1.010 -0.910 1.152
C12 0.428 -1.221 -0.072
H13 -0.806 1.409 -2.729
H14 0.550 0.282 -2.922
H15 -0.857 0.306 -4.097
H16 -1.856 1.267 -0.170
H17 -0.795 1.810 2.008
H18 1.797 -1.535 1.586
H19 0.732 -2.085 -0.677

Relaxed:
atom x y z
C1 -0.523 0.444 -3.050
S2 -1.344 -0.846 -2.100
O3 -0.737 -2.126 -2.522
C4 -0.595 -0.411 -0.528
C5 -1.061 0.680 0.200
C6 -0.475 0.985 1.420
C7 0.553 0.174 1.878
N8 1.174 0.490 3.173
O9 2.075 -0.239 3.559
O10 0.749 1.461 3.781
C11 1.014 -0.926 1.173
C12 0.424 -1.224 -0.050
H13 -0.828 1.420 -2.676
H14 0.551 0.305 -2.957
H15 -0.841 0.317 -4.082
H16 -1.877 1.283 -0.175
H17 -0.802 1.821 2.017
H18 1.811 -1.527 1.580
H19 0.732 -2.077 -0.639